# Reaction energies (computed, gas phase, 298.15 K, machine-learned potential, ±3 kJ/mol)

{"reaction": "NC(=O)c1ccc(Cl)nc1 + ClCl = NC(=O)c1ccc(Cl)nc1Cl + Cl", "heat_of_reaction_kj_per_mol": -117}
{"reaction": "NC(=O)c1ccc(Cl)nc1 + O = N + O=C(O)c1ccc(Cl)nc1", "heat_of_reaction_kj_per_mol": 1}
{"reaction": "NC(=O)c1ccc(Cl)nc1 + C = Cc1ccc(Cl)nc1 + NC=O", "heat_of_reaction_kj_per_mol": 31}
{"reaction": "NC(=O)c1ccc(Cl)nc1 + O[N+](=O)[O-] = NC(=O)c1cnc(Cl)c([N+](=O)[O-])c1 + O", "heat_of_reaction_kj_per_mol": -86}
{"reaction": "NC(=O)c1ccc(Cl)nc1 + ClCl = NC(=O)c1cnc(Cl)cc1Cl + Cl", "heat_of_reaction_kj_per_mol": -108}
{"reaction": "NC(=O)c1ccc(Cl)nc1 + O[N+](=O)[O-] = NC(=O)c1ccc(Cl)nc1[N+](=O)[O-] + O", "heat_of_reaction_kj_per_mol": -99}
{"reaction": "NC(=O)c1ccc(N)cn1 + O[N+](=O)[O-] = NC(=O)c1ncc(N)cc1[N+](=O)[O-] + O", "heat_of_reaction_kj_per_mol": -86}
{"reaction": "NC(=O)c1ccc(N)cn1 + ClCl = NC(=O)c1ccc(N)c(Cl)n1 + Cl", "heat_of_reaction_kj_per_mol": -134}
{"reaction": "NC(=O)c1ccc(N)cn1 + ClCl = NC(=O)c1cc(Cl)c(N)cn1 + Cl", "heat_of_reaction_kj_per_mol": -126}
{"reaction": "NC(=O)c1ccc(N)cn1 + O[N+](=O)[O-] = NC(=O)c1cc([N+](=O)[O-])c(N)cn1 + O", "heat_of_reaction_kj_per_mol": -122}
{"reaction": "NC(=O)c1ccc(N)cn1 + O = N + Nc1ccc(C(=O)O)nc1", "heat_of_reaction_kj_per_mol": 13}
{"reaction": "NC(=O)c1ccc(N)nc1 + O[N+](=O)[O-] = NC(=O)c1cnc(N)c([N+](=O)[O-])c1 + O", "heat_of_reaction_kj_per_mol": -127}
{"reaction": "NC(=O)c1ccc(N)nc1 + O[N+](=O)[O-] = NC(=O)c1ccc(N)nc1[N+](=O)[O-] + O", "heat_of_reaction_kj_per_mol": -109}
{"reaction": "NC(=O)c1ccc(N)nc1 + C = Cc1ccc(N)nc1 + NC=O", "heat_of_reaction_kj_per_mol": 40}
{"reaction": "NC(=O)c1ccc(N)nc1 + ClCl = NC(=O)c1cnc(N)cc1Cl + Cl", "heat_of_reaction_kj_per_mol": -111}
{"reaction": "NC(=O)c1ccc(N)nc1 + O = N + Nc1ccc(C(=O)O)cn1", "heat_of_reaction_kj_per_mol": -2}
{"reaction": "NC(=O)c1ccc(N)nc1 + ClCl = NC(=O)c1ccc(N)nc1Cl + Cl", "heat_of_reaction_kj_per_mol": -122}
{"reaction": "NC(=O)c1ccc(O)cn1 + ClCl = NC(=O)c1ncc(O)cc1Cl + Cl", "heat_of_reaction_kj_per_mol": -94}
{"reaction": "NC(=O)c1ccc(O)cn1 + O = N + O=C(O)c1ccc(O)cn1", "heat_of_reaction_kj_per_mol": 14}
{"reaction": "NC(=O)c1ccc(O)cn1 + O[N+](=O)[O-] = NC(=O)c1cc([N+](=O)[O-])c(O)cn1 + O", "heat_of_reaction_kj_per_mol": -126}
{"reaction": "NC(=O)c1ccc(O)cn1 + ClCl = NC(=O)c1cc(Cl)c(O)cn1 + Cl", "heat_of_reaction_kj_per_mol": -125}
{"reaction": "NC(=O)c1ccc(O)cn1 + O[N+](=O)[O-] = NC(=O)c1ncc(O)cc1[N+](=O)[O-] + O", "heat_of_reaction_kj_per_mol": -82}